## Bonds broken and formed (calculated, isolated molecules, 298.15 K, bond dissociation enthalpies in kcal/mol, from a machine-learned potential, ±0.5 kcal/mol)

CC(C)CC(C)CN + ClCl -> NCl + CC(C)CC(C)CCl; broken N-C in CC(C)CC(C)CN 85.6, Cl-Cl in ClCl 57.8; formed N-Cl in NCl 61.3, C-Cl in CC(C)CC(C)CCl 85.8; ΔH 143.4 - 147.1 = -3.7 kcal/mol

CSc1cccc(C=CCC(N)=O)c1 + S -> CSc1cccc(S)c1 + C=CCC(N)=O; broken C-C in CSc1cccc(C=CCC(N)=O)c1 117.4, S-H in S 90.9; formed C-S in CSc1cccc(S)c1 87.5, C-H in C=CCC(N)=O 110.8; ΔH 208.3 - 198.3 = 10.0 kcal/mol

Fc1cccc(Br)n1 + [H][H] -> Fc1ccccn1 + Br; broken C-Br in Fc1cccc(Br)n1 77.9, H-H in [H][H] 104.1; formed C-H in Fc1ccccn1 108.8, Br-H in Br 87.2; ΔH 182.0 - 196.0 = -14.0 kcal/mol